Proton affinities (calculated, isolated molecules, 298.15 K, ±0.02 eV)

OC(O)(CCl)Cc1ccc(F)cc1:

ion formed: atom, proton affinity (eV)
OC([OH2+])(CCl)Cc1ccc(F)cc1: O, 8.352

OC(O)(CF)CS:

OC(O)(CF)C[SH2+]: S, 8.292
OC([OH2+])(CF)CS: O, 8.075

OC(O)(F)CC1CO1:

OC(O)(F)CC1C[OH+]1: O, 8.518